Heats of reaction, calculated (isolated molecules, 298.15 K, ±3 kJ/mol)

reaction	heat of reaction (kJ/mol)
C=C=CCc1cccs1 + hydrogen bromide, Br → BrCC=CCc1cccs1	-116
C=C=CCc1ccncc1 + bromine, BrBr → C=C(Br)C(Br)Cc1ccncc1	-160